Calculated geometry (isolated molecules, Å, at the energy minimum)

**C=C[C@@H]1[C@@H](OC)C[C@H](SC)c2ccnnc2S[C@@H]1NC, C14H21N3OS2**

Rotational constants (GHz): 0.333, 0.276, 0.206

41
C14H21N3OS2
C 0.3673 1.6471 -3.5038
C 0.9648 1.2242 -2.3912
C 0.2767 0.3583 -1.3740
C 0.1724 1.0429 0.0207
O 0.6635 2.3707 0.0064
C 2.0136 2.4667 0.4128
C -1.2671 1.1307 0.5148
C -1.9434 -0.2335 0.7016
S -3.5933 -0.0952 1.4526
C -4.4624 0.7186 0.1024
C -1.0840 -1.1113 1.5665
C -1.0491 -0.9880 2.9416
C -0.1296 -1.7601 3.6440
N 0.7337 -2.5890 3.0647
N 0.7025 -2.7290 1.7398
C -0.1787 -2.0373 1.0102
S -0.1407 -2.3912 -0.7256
C 0.9713 -1.0168 -1.3451
N 2.2652 -0.9647 -0.7391
C 3.0858 -2.1481 -0.9768
H 0.8953 2.2429 -4.2340
H -0.6695 1.4127 -3.7092
H 2.0044 1.4658 -2.2141
H -0.7364 0.1870 -1.7452
H 0.7518 0.4784 0.7589
H 2.1245 2.1724 1.4613
H 2.3050 3.5071 0.3019
H 2.6686 1.8382 -0.1949
H -1.8342 1.7347 -0.1961
H -1.2668 1.6581 1.4701
H -2.0690 -0.7294 -0.2606
H -4.1051 1.7327 -0.0555
H -4.3691 0.1387 -0.8138
H -5.5100 0.7553 0.3908
H -1.7100 -0.3064 3.4602
H -0.0598 -1.7085 4.7216
H 1.0982 -1.3372 -2.3813
H 2.1845 -0.8143 0.2589
H 2.6218 -3.0657 -0.6073
H 4.0465 -2.0123 -0.4864
H 3.2604 -2.2451 -2.0476

**C=C[C@@H]1[C@@H](OC)C[C@H](SC)c2ccnnc2S[C@H]1NC, C14H21N3OS2**

Rotational constants (GHz): 0.346, 0.284, 0.209

41
C14H21N3OS2
C 3.3000 -1.5999 0.7510
C 2.2164 -1.0864 1.3314
C 1.0571 -0.4455 0.5871
C 0.5782 -1.4114 -0.5064
O 0.0997 -2.5427 0.2205
C 0.4405 -3.7736 -0.3770
C -0.4974 -0.9897 -1.5068
C -1.8556 -0.6250 -0.9087
S -3.1031 -0.3424 -2.2107
C -2.5940 1.2564 -2.8642
C -1.9574 0.4667 0.1303
C -2.9690 0.3721 1.0724
C -3.0752 1.3524 2.0461
N -2.2434 2.3891 2.1356
N -1.2764 2.5079 1.2336
C -1.1363 1.6017 0.2539
S 0.2369 1.9156 -0.8158
C 1.5004 0.9706 0.1849
N 1.9002 1.6774 1.3667
C 2.6201 2.9151 1.1102
H 3.4358 -1.6126 -0.3232
H 4.0995 -2.0162 1.3459
H 2.1541 -1.0855 2.4106
H 0.2333 -0.3415 1.2978
H 1.4510 -1.7104 -1.0975
H -0.0060 -4.5575 0.2283
H 0.0549 -3.8534 -1.3978
H 1.5258 -3.9060 -0.3951
H -0.6837 -1.8605 -2.1401
H -0.1236 -0.2065 -2.1563
H -2.2370 -1.5262 -0.4241
H -3.2924 1.4843 -3.6662
H -2.6650 2.0328 -2.1047
H -1.5853 1.2226 -3.2669
H -3.6615 -0.4589 1.0512
H -3.8439 1.3143 2.8051
H 2.3541 0.9116 -0.4943
H 1.0811 1.8711 1.9327
H 2.0574 3.6165 0.4863
H 3.5621 2.6803 0.6148
H 2.8473 3.3935 2.0595

**C=C[C@@H]1[C@H](OC)C[C@@H](SC)c2ccnnc2S[C@@H]1NC, C14H21N3OS2**

Rotational constants (GHz): 0.370, 0.277, 0.208

41
C14H21N3OS2
C 0.9902 -2.5121 -3.3405
C 0.9640 -2.2431 -2.0352
C -0.0139 -1.2799 -1.4140
C 0.5651 0.1442 -1.2495
O 1.3991 0.3291 -0.1161
C 2.7120 -0.1810 -0.2604
C -0.5431 1.2201 -1.2137
C -0.6702 2.0238 0.0785
S -2.1579 3.0874 0.0445
C -1.7487 4.1731 -1.3342
C -0.7356 1.3137 1.4072
C -0.1994 1.9716 2.5018
C -0.2787 1.3772 3.7496
N -0.8564 0.1953 3.9580
N -1.3839 -0.4455 2.9233
C -1.3380 0.0764 1.6870
S -2.1196 -0.9533 0.4761
C -0.6263 -1.9148 -0.1594
N 0.3457 -2.2534 0.8275
C -0.1219 -3.2037 1.8304
H 1.7084 -3.2031 -3.7581
H 0.2920 -2.0485 -4.0267
H 1.6574 -2.7375 -1.3676
H -0.8293 -1.1560 -2.1329
H 1.1735 0.3177 -2.1446
H 3.1375 0.1120 -1.2236
H 3.3052 0.2510 0.5416
H 2.7322 -1.2677 -0.1754
H -1.5047 0.7768 -1.4532
H -0.3226 1.9475 -1.9960
H 0.1845 2.6984 0.1494
H -1.7949 3.6558 -2.2890
H -2.4923 4.9667 -1.3278
H -0.7632 4.6144 -1.1935
H 0.2725 2.9376 2.3812
H 0.1311 1.8514 4.6302
H -1.1110 -2.8404 -0.4778
H 0.7199 -1.4156 1.2534
H -1.0025 -2.8543 2.3730
H -0.3567 -4.1456 1.3347
H 0.6805 -3.3859 2.5418

**CS(=O)(=O)Cc1cccc(-c2ccncc2)c1, C13H13NO2S**

Rotational constants (GHz): 0.855, 0.229, 0.192

30
C13H13NO2S
C 0.6014 -3.6465 0.7645
S 1.4375 -2.5436 1.8606
O 1.9205 -3.2969 2.9799
O 2.3472 -1.7524 1.0820
C 0.1430 -1.4686 2.4683
C -0.6034 -0.7587 1.3797
C -1.9242 -1.0997 1.0959
C -2.6053 -0.4596 0.0659
C -1.9704 0.5190 -0.6869
C -0.6454 0.8716 -0.4154
C 0.0454 1.9011 -1.2190
C 1.3911 1.7681 -1.5601
C 1.9982 2.7620 -2.3167
N 1.3722 3.8609 -2.7457
C 0.0845 3.9822 -2.4142
C -0.6154 3.0441 -1.6670
C 0.0261 0.2281 0.6234
H 1.3685 -4.3259 0.4005
H 0.1699 -3.0810 -0.0563
H -0.1569 -4.1951 1.3167
H -0.5092 -2.0874 3.0821
H 0.6885 -0.7843 3.1200
H -2.4211 -1.8609 1.6834
H -3.6284 -0.7293 -0.1537
H -2.4946 0.9973 -1.5030
H 1.9554 0.8961 -1.2587
H 3.0397 2.6691 -2.5960
H -0.4120 4.8801 -2.7592
H -1.6532 3.2177 -1.4183
H 1.0503 0.4926 0.8472